Conformers (computed, isolated molecules, atoms numbered as in the SMILES, hydrogens last, machine-learned potential, ±0.4 kJ/mol)

CP(C)[C@@]12CN[C@@H]([N+](=O)[O-])[C@@H]3NCC[C@H](CCO)[C@]31CCCO2:

{"conformer": "1", "shape": "C1-P2-C4-C5 63°; N6-C7-N8-O9 41°; C14-C15-C16-C17 76°; C15-C16-C17-O18 55°; C16-C17-O18-H45 31°; P2 on C4 axial; O23 on C4 equatorial; N8 on C7 equatorial; N12 on C11 equatorial; C15 on C19 equatorial; C20 on C19 axial; P2 on C4 equatorial; C5 on C4 axial; C15 on C19 axial; C11 on C19 equatorial; C7 on C11 equatorial; C16 on C15 equatorial; C20 on C19 axial; C4 on C19 equatorial", "energy_above_the_lowest_kj_per_mol": 0.00}
{"conformer": "2", "shape": "C1-P2-C4-C5 67°; N6-C7-N8-O9 43°; C14-C15-C16-C17 81°; C15-C16-C17-O18 -176°; C16-C17-O18-H45 -176°; P2 on C4 axial; O23 on C4 equatorial; N8 on C7 equatorial; N12 on C11 equatorial; C15 on C19 equatorial; C20 on C19 axial; P2 on C4 equatorial; C5 on C4 axial; C15 on C19 axial; C11 on C19 equatorial; C7 on C11 equatorial; C16 on C15 equatorial; C20 on C19 axial; C4 on C19 equatorial", "energy_above_the_lowest_kj_per_mol": 9.79}
{"conformer": "3", "shape": "C1-P2-C4-C5 70°; N6-C7-N8-O9 43°; C14-C15-C16-C17 146°; C15-C16-C17-O18 -57°; C16-C17-O18-H45 86°; P2 on C4 axial; O23 on C4 equatorial; N8 on C7 equatorial; N12 on C11 equatorial; C15 on C19 equatorial; C20 on C19 axial; P2 on C4 equatorial; C5 on C4 axial; C15 on C19 axial; C11 on C19 equatorial; C7 on C11 equatorial; C16 on C15 equatorial; C20 on C19 axial; C4 on C19 equatorial", "energy_above_the_lowest_kj_per_mol": 17.78}
{"conformer": "4", "shape": "C1-P2-C4-C5 -97°; N6-C7-N8-O9 -142°; C14-C15-C16-C17 69°; C15-C16-C17-O18 174°; C16-C17-O18-H45 -59°; P2 on C4 axial; O23 on C4 equatorial; N8 on C7 equatorial; N12 on C11 equatorial; C15 on C19 equatorial; C20 on C19 axial; P2 on C4 equatorial; C5 on C4 axial; C15 on C19 axial; C11 on C19 equatorial; C7 on C11 equatorial; C16 on C15 equatorial; C20 on C19 axial; C4 on C19 equatorial; hydrogen bond N12-H···O9 2.29 Å", "energy_above_the_lowest_kj_per_mol": 25.12}
{"conformer": "5", "shape": "C1-P2-C4-C5 71°; N6-C7-N8-O9 43°; C14-C15-C16-C17 152°; C15-C16-C17-O18 -169°; C16-C17-O18-H45 -68°; P2 on C4 axial; O23 on C4 equatorial; N8 on C7 equatorial; N12 on C11 equatorial; C15 on C19 equatorial; C20 on C19 axial; P2 on C4 equatorial; C5 on C4 axial; C15 on C19 axial; C11 on C19 equatorial; C7 on C11 equatorial; C16 on C15 equatorial; C20 on C19 axial; C4 on C19 equatorial", "energy_above_the_lowest_kj_per_mol": 34.00}

CP(C)[C@@]12CN[C@@H]([N+](=O)[O-])[C@H]3NCC[C@H](CCO)[C@@]31CCCO2:

{"conformer": "1", "shape": "C1-P2-C4-C5 52°; N6-C7-N8-O9 145°; C14-C15-C16-C17 65°; C15-C16-C17-O18 59°; C16-C17-O18-H45 177°; hydrogen bond N12-H···O9 2.18 Å", "energy_above_the_lowest_kj_per_mol": 0.00}
{"conformer": "2", "shape": "C1-P2-C4-C5 50°; N6-C7-N8-O9 -48°; C14-C15-C16-C17 66°; C15-C16-C17-O18 62°; C16-C17-O18-H45 72°; hydrogen bond N12-H···O10 2.13 Å", "energy_above_the_lowest_kj_per_mol": 1.85}
{"conformer": "3", "shape": "C1-P2-C4-C5 17°; N6-C7-N8-O9 142°; C14-C15-C16-C17 63°; C15-C16-C17-O18 59°; C16-C17-O18-H45 177°; hydrogen bond N12-H···O9 2.13 Å", "energy_above_the_lowest_kj_per_mol": 7.57}
{"conformer": "4", "shape": "C1-P2-C4-C5 83°; N6-C7-N8-O9 131°; C14-C15-C16-C17 -57°; C15-C16-C17-O18 167°; C16-C17-O18-H45 61°", "energy_above_the_lowest_kj_per_mol": 9.28}
{"conformer": "5", "shape": "C1-P2-C4-C5 -2°; N6-C7-N8-O9 114°; C14-C15-C16-C17 61°; C15-C16-C17-O18 61°; C16-C17-O18-H45 -81°; hydrogen bond N12-H···O9 2.25 Å", "energy_above_the_lowest_kj_per_mol": 14.74}

CP(C)[C@@]12CN[C@H]([N+](=O)[O-])[C@@H]3NCC[C@@H](CCO)[C@@]31CCCO2:

{"conformer": "1", "shape": "C1-P2-C4-C5 49°; N6-C7-N8-O9 161°; C14-C15-C16-C17 -59°; C15-C16-C17-O18 -167°; C16-C17-O18-H45 -174°", "energy_above_the_lowest_kj_per_mol": 0.00}
{"conformer": "2", "shape": "C1-P2-C4-C5 48°; N6-C7-N8-O9 160°; C14-C15-C16-C17 45°; C15-C16-C17-O18 64°; C16-C17-O18-H45 -58°; hydrogen bond O18-H···N12 1.90 Å", "energy_above_the_lowest_kj_per_mol": 0.48}
{"conformer": "3", "shape": "C1-P2-C4-C5 49°; N6-C7-N8-O9 161°; C14-C15-C16-C17 -60°; C15-C16-C17-O18 -173°; C16-C17-O18-H45 60°", "energy_above_the_lowest_kj_per_mol": 1.74}
{"conformer": "4", "shape": "C1-P2-C4-C5 148°; N6-C7-N8-O9 162°; C14-C15-C16-C17 -61°; C15-C16-C17-O18 84°; C16-C17-O18-H45 177°", "energy_above_the_lowest_kj_per_mol": 3.85}
{"conformer": "5", "shape": "C1-P2-C4-C5 79°; N6-C7-N8-O9 -12°; C14-C15-C16-C17 -147°; C15-C16-C17-O18 44°; C16-C17-O18-H45 170°", "energy_above_the_lowest_kj_per_mol": 12.49}